A distorted molecule: calculated positions (Å) and forces (kcal/mol/Å, ±0.2); atoms in the order of the SMILES, hydrogens last

C=C[C@H]([SiH3])S/C=C/P(C)C:

Energy above the relaxed shape: 120.0 kcal/mol

atom x y z Fx Fy Fz
C1 0.187 -0.924 -3.364 43.7 55.8 17.6
C2 0.736 0.209 -2.903 54.4 -16.1 13.5
C3 0.125 1.376 -2.223 -74.0 -21.5 31.6
Si4 0.392 2.936 -3.153 2.6 27.7 -16.2
S5 0.499 1.670 -0.380 0.9 -58.7 -15.2
C6 0.191 -0.073 0.256 18.7 223.4 186.5
C7 0.032 -0.274 1.599 33.7 217.6 -78.2
P8 -0.416 -1.680 2.197 -47.5 -118.7 82.8
C9 -1.771 -1.057 3.369 50.2 -305.3 -71.9
C10 0.921 -1.825 3.428 29.6 2.0 66.0
H11 -0.807 -0.893 -3.383 -94.7 -14.5 -1.0
H12 0.694 -1.720 -3.801 22.2 -21.7 -13.0
H13 1.826 0.258 -2.920 -0.2 1.3 -0.5
H14 -1.018 1.167 -2.167 36.9 12.0 -7.8
H15 -0.223 2.718 -4.510 4.8 4.7 10.8
H16 1.845 3.177 -3.269 0.1 -3.2 -3.0
H17 -0.130 4.188 -2.491 -1.7 -15.0 -4.2
H18 0.127 -0.739 -0.354 -15.0 -176.4 -169.5
H19 0.025 0.758 2.266 6.0 -59.8 -33.8
H20 -2.101 -2.118 3.980 26.4 63.4 -28.1
H21 -2.581 -0.947 2.892 -136.8 36.3 -88.2
H22 -1.545 -0.439 3.976 71.2 186.9 174.4
H23 1.951 -2.041 2.981 -33.7 13.6 8.8
H24 0.666 -2.796 3.996 11.2 37.3 -5.6
H25 1.032 -0.808 4.248 -9.1 -71.4 -55.9